Calculated vibrations (gas phase, harmonic)

**C1CN[C@H]2CCC[C@@H]2NC1, C8H16N2**

Harmonic vibrations (cm^-1): 70, 111, 146, 193, 278, 327, 337, 366, 439, 510, 537, 583, 619, 737, 772, 785, 798, 830, 898, 924, 956, 965, 968, 1010, 1036, 1059, 1094, 1109, 1135, 1149, 1183, 1189, 1208, 1217, 1262, 1267, 1280, 1286, 1304, 1320, 1331, 1334, 1341, 1381, 1389, 1392, 1393, 1421, 1485, 1486, 1494, 1498, 1502, 1512, 1522, 1523, 2924, 2962, 3010, 3029, 3032, 3040, 3042, 3051, 3066, 3077, 3090, 3092, 3105, 3119, 3496, 3532
Zero-point energy: 6.567 eV
Entropy at 298.15 K (vibrations below 60 cm^-1 counted as 60): 390.5 J/(mol K)
Rotational constants (GHz): 2.299, 1.127, 0.824

**CC(=O)[C@H]1C=CC=CC1=O, C8H8O2**

Harmonic vibrations (cm^-1): 47, 55, 156, 174, 185, 308, 337, 432, 453, 500, 549, 558, 599, 665, 744, 776, 815, 884, 955, 969, 986, 992, 1008, 1029, 1066, 1157, 1171, 1190, 1224, 1262, 1328, 1396, 1407, 1451, 1475, 1485, 1614, 1684, 1719, 1778, 3043, 3056, 3120, 3168, 3181, 3188, 3207, 3212
Zero-point energy: 3.829 eV
Entropy at 298.15 K (vibrations below 60 cm^-1 counted as 60): 396.1 J/(mol K)
Rotational constants (GHz): 2.076, 1.290, 0.930

**CCC(=N)C(F)F, C4H7F2N**

Harmonic vibrations (cm^-1): 47, 76, 193, 207, 265, 294, 419, 511, 638, 714, 796, 811, 931, 1000, 1092, 1099, 1108, 1115, 1172, 1281, 1338, 1374, 1381, 1416, 1441, 1497, 1509, 1520, 1715, 3050, 3056, 3104, 3128, 3142, 3144, 3437
Zero-point energy: 3.039 eV
Entropy at 298.15 K (vibrations below 60 cm^-1 counted as 60): 362.7 J/(mol K)
Rotational constants (GHz): 3.384, 2.096, 1.721

**CC[C@H]1C[C@]2([N+](=O)[O-])CNCCCN[C@H]2N1, C10H20N4O2**

Harmonic vibrations (cm^-1): 50, 74, 103, 110, 139, 160, 185, 217, 232, 246, 254, 287, 320, 338, 384, 394, 398, 450, 457, 487, 509, 564, 582, 636, 678, 726, 746, 754, 783, 793, 832, 851, 885, 893, 918, 935, 958, 986, 1003, 1022, 1044, 1072, 1085, 1106, 1117, 1131, 1160, 1163, 1184, 1195, 1204, 1227, 1244, 1256, 1294, 1301, 1311, 1318, 1333, 1338, 1352, 1370, 1377, 1381, 1391, 1398, 1411, 1413, 1422, 1432, 1438, 1477, 1487, 1488, 1490, 1501, 1506, 1509, 1518, 1530, 1538, 1588, 2953, 2968, 2997, 3011, 3029, 3031, 3033, 3040, 3073, 3075, 3079, 3082, 3089, 3089, 3110, 3119, 3138, 3525, 3549, 3576
Zero-point energy: 8.679 eV
Entropy at 298.15 K (vibrations below 60 cm^-1 counted as 60): 501.4 J/(mol K)
Rotational constants (GHz): 0.879, 0.392, 0.369

**C[C@](CBr)(c1cc(C(=O)CF)c(C(F)(F)F)cn1)[C@H](Cl)C(N)=O, C13H12BrClF4N2O2**

Harmonic vibrations (cm^-1): 18, 24, 38, 43, 52, 63, 82, 98, 99, 107, 112, 142, 160, 180, 201, 216, 219, 246, 272, 284, 306, 308, 323, 329, 363, 406, 410, 417, 447, 473, 484, 523, 541, 553, 564, 587, 611, 612, 638, 688, 711, 717, 745, 769, 796, 818, 851, 877, 908, 910, 952, 964, 974, 1018, 1050, 1084, 1096, 1105, 1127, 1141, 1179, 1184, 1194, 1218, 1234, 1255, 1266, 1269, 1278, 1285, 1317, 1348, 1368, 1387, 1390, 1406, 1419, 1464, 1483, 1503, 1523, 1526, 1607, 1618, 1643, 1754, 1776, 3051, 3078, 3106, 3118, 3129, 3142, 3159, 3182, 3207, 3225, 3599, 3737
Zero-point energy: 6.663 eV
Entropy at 298.15 K (vibrations below 60 cm^-1 counted as 60): 675.0 J/(mol K)
Rotational constants (GHz): 0.263, 0.137, 0.119

**C[C@](CBr)(c1cc(C(=O)CF)c(C(F)(F)F)cn1)[C@@H](Cl)C(N)=O, C13H12BrClF4N2O2**

Harmonic vibrations (cm^-1): 11, 20, 27, 31, 56, 59, 62, 76, 90, 105, 117, 138, 151, 188, 200, 217, 229, 240, 269, 284, 290, 304, 306, 316, 389, 396, 411, 417, 442, 451, 490, 522, 543, 550, 555, 591, 613, 626, 635, 677, 692, 721, 739, 770, 794, 815, 859, 876, 903, 912, 950, 964, 983, 1010, 1050, 1085, 1099, 1106, 1124, 1152, 1177, 1179, 1202, 1212, 1241, 1260, 1272, 1280, 1281, 1300, 1321, 1350, 1356, 1387, 1389, 1400, 1418, 1469, 1485, 1511, 1521, 1532, 1604, 1617, 1648, 1756, 1772, 3051, 3062, 3102, 3109, 3129, 3133, 3141, 3187, 3206, 3228, 3606, 3745
Zero-point energy: 6.654 eV
Entropy at 298.15 K (vibrations below 60 cm^-1 counted as 60): 682.0 J/(mol K)
Rotational constants (GHz): 0.262, 0.134, 0.114